# Reaction thermochemistry, computed (gas phase, 298.15 K, ±0.02 to 0.05 eV)

| reaction | type | heat of reaction (eV) |
| --- | --- | --- |
| CC(=O)c1cccc(C=CCCl)c1 + chlorine, ClCl → CC(=O)c1cccc(C=CC(Cl)Cl)c1 + hydrogen chloride, Cl | chlorination of a saturated carbon | -1.156 |
| CC(=O)c1cccc(C=CCCl)c1 + hydrogen bromide, Br → CC(=O)c1cccc(C(Br)CCCl)c1 | addition of hydrogen bromide to the C=C bond | -0.677 |
| CC(=O)c1cccc(C=CCCl)c1 + 1,3-butadiene, C=CC=C → CC(=O)c1cccc(C2CC=CCC2CCl)c1 | Diels-Alder reaction with 1,3-butadiene | -1.709 |
| CC(=O)c1cccc(C=CCCl)c1 + methylamine, CN → CN=C(C)c1cccc(C=CCCl)c1 + water, O | imine formation with methylamine | 0.003 |
| C=CC(=O)OC[N+](=O)[O-] + water, O → acrylic acid, C=CC(=O)O + O=[N+]([O-])CO | hydrolysis of the C(=O)-O bond | -0.002 |
| C=CC(=O)OC[N+](=O)[O-] + hydrogen chloride, Cl → O=C(CCCl)OC[N+](=O)[O-] | addition of hydrogen chloride to the C=C bond | -0.611 |
| C=CC(=O)OC[N+](=O)[O-] + methane, C → propene, C=CC + O=COC[N+](=O)[O-] | exchange of groups with methane | 0.442 |
| C=CC(=O)OC[N+](=O)[O-] + hydrogen, [H][H] → CCC(=O)OC[N+](=O)[O-] | hydrogenation of the C=C bond | -1.356 |
| CC(CCC#N)OC(=O)Cc1ccc(F)cc1 + chlorine, ClCl → N#CCCC(CCl)OC(=O)Cc1ccc(F)cc1 + hydrogen chloride, Cl | chlorination of a saturated carbon | -1.134 |
| CC(CCC#N)OC(=O)Cc1ccc(F)cc1 + chlorine, ClCl → CC(CCC#N)OC(=O)C(Cl)c1ccc(F)cc1 + hydrogen chloride, Cl | chlorination of a saturated carbon | -1.121 |
| CC(CCC#N)OC(=O)Cc1ccc(F)cc1 + nitric acid, O[N+](=O)[O-] → CC(CCC#N)OC(=O)Cc1ccc(F)cc1[N+](=O)[O-] + water, O | nitration of the aromatic ring with nitric acid | -1.181 |
| CC(CCC#N)OC(=O)Cc1ccc(F)cc1 + methane, C → hydrogen cyanide, C#N + CCCC(C)OC(=O)Cc1ccc(F)cc1 | exchange of groups with methane | 0.445 |
| COC(=O)c1cnccc1[N+](=O)[O-] + chlorine, ClCl → COC(=O)c1c([N+](=O)[O-])ccnc1Cl + hydrogen chloride, Cl | chlorination of the aromatic ring | -1.202 |
| COC(=O)c1cnccc1[N+](=O)[O-] + methane, C → methyl formate, COC=O + Cc1cnccc1[N+](=O)[O-] | exchange of groups with methane | 0.156 |
| COC(=O)c1cnccc1[N+](=O)[O-] + chlorine, ClCl → O=C(OCCl)c1cnccc1[N+](=O)[O-] + hydrogen chloride, Cl | chlorination of a saturated carbon | -1.185 |
| COC(=O)c1cnccc1[N+](=O)[O-] + 3 hydrogen, [H][H] → COC(=O)c1cnccc1N + 2 water, O | reduction of the nitro group with hydrogen | -5.422 |
| CS(=O)(=O)CC=CCC(N)=O + water, O → CS(=O)(=O)CCC(O)CC(N)=O | addition of water to the C=C bond | -0.511 |
| CS(=O)(=O)CC=CCC(N)=O + methane, C → C=CCS(C)(=O)=O + CCC(N)=O | exchange of groups with methane | 0.322 |
| CS(=O)(=O)CC=CCC(N)=O + bromine, BrBr → CS(=O)(=O)CC(Br)C(Br)CC(N)=O | addition of bromine to the C=C bond | -1.058 |
| CS(=O)(=O)CC=CCC(N)=O + water, O → CS(=O)(=O)CC=CCC(=O)O + ammonia, N | hydrolysis of the C(=O)-N bond | 0.113 |
| CC(=O)OC1CN(CO)CCO1 + methane, C → ethane, CC + O=COC1CN(CO)CCO1 | exchange of groups with methane | 0.440 |
| CC(=O)OC1CN(CO)CCO1 → CC(=O)OC1CN(C=O)CCO1 + hydrogen, [H][H] | loss of hydrogen from the alcohol | 0.065 |
| CC(=O)OC1CN(CO)CCO1 + chlorine, ClCl → CC(=O)OC1CN(CO)C(Cl)CO1 + hydrogen chloride, Cl | chlorination of a saturated carbon | -1.397 |
| CC(=O)OC1CN(CO)CCO1 + chlorine, ClCl → CC(=O)OC1(Cl)CN(CO)CCO1 + hydrogen chloride, Cl | chlorination of a saturated carbon | -1.248 |
| CN(CC1CCC1)C(=O)CS(C)(=O)=O + methane, C → CCS(C)(=O)=O + CN(C=O)CC1CCC1 | exchange of groups with methane | 0.298 |
| CN(CC1CCC1)C(=O)CS(C)(=O)=O + water, O → CNCC1CCC1 + CS(=O)(=O)CC(=O)O | hydrolysis of the C(=O)-N bond | 0.468 |
| CN(CC1CCC1)C(=O)CS(C)(=O)=O + methane, C → CC(=O)N(C)CC1CCC1 + dimethyl sulfone, CS(C)(=O)=O | exchange of groups with methane | 0.163 |
| CN(CC1CCC1)C(=O)CS(C)(=O)=O + chlorine, ClCl → CS(=O)(=O)CC(=O)N(CCl)CC1CCC1 + hydrogen chloride, Cl | chlorination of a saturated carbon | -1.307 |
| CCCNC(=O)CC(F)(F)F + methane, C → ethane, CC + CCNC(=O)CC(F)(F)F | exchange of groups with methane | 0.128 |
| CCCNC(=O)CC(F)(F)F + water, O → CCCN + O=C(O)CC(F)(F)F | hydrolysis of the C(=O)-N bond | 0.385 |
| CCCNC(=O)CC(F)(F)F + methane, C → propane, CCC + CNC(=O)CC(F)(F)F | exchange of groups with methane | 0.217 |
| CCCNC(=O)CC(F)(F)F + chlorine, ClCl → O=C(CC(F)(F)F)NCCCCl + hydrogen chloride, Cl | chlorination of a saturated carbon | -1.290 |
| CC1CSCS1 + chlorine, ClCl → CC1SCSC1Cl + hydrogen chloride, Cl | chlorination of a saturated carbon | -1.255 |
| CC1CSCS1 + hydrogen peroxide, OO → CC1CS(=O)CS1 + water, O | oxidation of the sulfur atom with hydrogen peroxide | -2.264 |
| CC1CSCS1 + hydrogen peroxide, OO → CC1CSCS1=O + water, O | oxidation of the sulfur atom with hydrogen peroxide | -2.281 |
| CC1CSCS1 + chlorine, ClCl → CC1(Cl)CSCS1 + hydrogen chloride, Cl | chlorination of a saturated carbon | -1.311 |
| CN(C)C1COC1=O + chlorine, ClCl → CN(CCl)C1COC1=O + hydrogen chloride, Cl | chlorination of a saturated carbon | -1.465 |
| CN(C)C1COC1=O + chlorine, ClCl → CN(C)C1C(=O)OC1Cl + hydrogen chloride, Cl | chlorination of a saturated carbon | -1.302 |
| Cc1ccc(C=NC(=O)CCN)cc1 + methane, C → C=NC(=O)CCN + Cc1ccc(C)cc1 | exchange of groups with methane | 0.534 |
| Cc1ccc(C=NC(=O)CCN)cc1 + chlorine, ClCl → Cc1ccc(C=NC(=O)CC(N)Cl)cc1 + hydrogen chloride, Cl | chlorination of a saturated carbon | -1.496 |
| Cc1ccc(C=NC(=O)CCN)cc1 + chlorine, ClCl → Cc1ccc(C=NC(=O)C(Cl)CN)cc1 + hydrogen chloride, Cl | chlorination of a saturated carbon | -1.201 |
| Cc1ccc(C=NC(=O)CCN)cc1 + hydrogen, [H][H] → Cc1ccc(CNC(=O)CCN)cc1 | hydrogenation of the C=N bond | -1.287 |
| O=C(Nc1cnccn1)Nc1ccon1 + chlorine, ClCl → O=C(Nc1cnccn1)Nc1nocc1Cl + hydrogen chloride, Cl | chlorination of the aromatic ring | -0.998 |
| O=C(Nc1cnccn1)Nc1ccon1 + chlorine, ClCl → O=C(Nc1ccon1)Nc1nccnc1Cl + hydrogen chloride, Cl | chlorination of the aromatic ring | -1.327 |
| O=C(Nc1cnccn1)Nc1ccon1 + nitric acid, O[N+](=O)[O-] → O=C(Nc1cnccn1)Nc1cc([N+](=O)[O-])on1 + water, O | nitration of the aromatic ring with nitric acid | -0.755 |
| O=C(Nc1cnccn1)Nc1ccon1 + water, O → Nc1ccon1 + O=C(O)Nc1cnccn1 | hydrolysis of the C(=O)-N bond | 0.142 |